Reaction enthalpies from bond strengths (computed, gas phase, 298.15 K, bond dissociation enthalpies in kJ/mol, ±2 kJ/mol)

CB(C)COC(C)=O + hydrogen chloride, Cl → CB(CCl)COC(C)=O + hydrogen, [H][H]; broken C-H in CB(C)COC(C)=O 403, Cl-H in hydrogen chloride, Cl 431; formed C-Cl in CB(CCl)COC(C)=O 323, H-H in hydrogen, [H][H] 435; ΔH 834 - 758 = 76 kJ/mol